## Geometry, calculated (gas phase, Å, at the energy minimum)

### N#Cc1ccc(NC(=S)NO)cc1, C8H7N3OS

Rotational constants (GHz): 1.842, 0.322, 0.277

20
C8H7N3OS
C -2.631 -0.654 0.663
H 4.329 0.235 -0.737
O 3.156 1.375 -1.890
N -5.061 -1.303 1.285
C -1.582 -0.918 1.542
H -1.787 -1.396 2.489
N 1.253 0.469 -0.418
H -0.867 0.796 -1.833
S 2.922 -1.023 1.122
H 0.527 -0.773 1.903
H 3.383 2.303 -1.781
C -1.072 0.318 -0.884
C 2.481 0.091 -0.010
H 1.270 1.056 -1.240
N 3.500 0.806 -0.637
C -0.279 -0.568 1.219
C -0.019 0.048 -0.004
C -3.974 -1.016 1.009
C -2.369 -0.027 -0.557
H -3.179 0.181 -1.241

### C=C[SiH2]CNC(C)=O, C5H11NOSi

Rotational constants (GHz): 2.619, 1.047, 0.886

19
C5H11NOSi
C -0.243 -2.352 -0.080
H 2.808 1.822 1.693
H -1.395 0.285 1.166
H -1.921 1.699 0.273
C 1.038 0.837 1.065
H 3.078 0.428 0.657
H 0.431 1.744 -0.652
H -0.067 -1.727 0.788
H -1.097 -2.627 -1.957
O 0.753 0.149 2.033
C 2.449 1.303 0.808
H 0.209 -3.336 -0.064
C -0.975 -1.941 -1.124
H -3.262 -0.407 -1.228
N 0.117 1.223 0.146
H 2.535 1.959 -0.055
H -1.392 0.404 -2.474
Si -1.788 -0.279 -1.220
C -1.278 0.818 0.222

### C[Si](C)(C)[C@@H]1C=C1C(N)=O, C7H13NOSi

Rotational constants (GHz): 1.948, 0.667, 0.603

23
C7H13NOSi
C 1.479 1.075 -0.809
H -0.756 -1.228 1.623
H -2.177 1.467 0.797
H 1.659 2.131 -1.018
H 1.983 -2.382 0.917
Si 0.227 0.876 0.560
H 0.125 1.530 2.950
C 0.101 -1.956 -0.305
N -1.667 -1.880 -1.871
C -0.048 -0.951 0.838
H 2.434 0.619 -0.544
H -2.112 -1.255 -1.226
H -1.300 2.745 -0.038
H 1.133 0.605 -1.731
H 0.982 2.745 2.005
C -0.484 -2.472 -1.551
O 0.050 -3.324 -2.231
H -1.738 1.279 -0.905
C 1.054 -1.976 0.564
C -1.397 1.663 0.059
H 1.789 1.242 2.449
H -2.173 -2.225 -2.665
C 0.837 1.672 2.136

### CC(=O)OC1=C[C@@H]1F, C5H5FO2

Rotational constants (GHz): 5.658, 1.108, 0.981

13
C5H5FO2
C 0.403 0.552 0.812
O 0.242 0.333 -1.798
H -1.326 -1.521 -2.675
H -2.318 -1.328 -1.206
C 1.275 1.511 0.721
H -0.969 -2.453 -1.198
O -0.406 -0.365 0.258
C -0.406 -0.411 -1.128
F 1.769 0.296 2.815
C -1.316 -1.500 -1.592
H 1.889 2.170 0.140
C 0.874 1.062 2.080
H 0.289 1.655 2.772

### CCO[C@@H]1CC[C@H](C(C)=O)[C@@](OCC)(C(N)=O)C1, C13H23NO4

Rotational constants (GHz): 0.518, 0.305, 0.271

41
C13H23NO4
H 1.115 0.585 -3.766
H -0.381 1.073 2.141
O 1.930 0.850 1.714
H -0.560 3.255 -0.941
C -0.257 2.429 -0.294
C -1.056 0.727 1.354
C 2.093 -2.962 -1.888
H -3.885 -1.569 2.950
H 0.465 -2.619 -0.526
C 0.436 1.358 -1.146
H 0.477 2.830 0.409
C -0.364 -0.371 0.541
N 3.212 0.400 -0.093
H -3.239 -1.505 4.596
H 2.048 -2.139 0.105
H -1.881 2.678 1.100
H 2.245 -3.991 -1.566
O -2.244 0.217 1.941
H 0.473 2.221 -3.807
C -2.021 -0.522 3.126
O 1.215 -0.849 -1.288
H 3.062 -2.534 -2.141
O -1.526 0.468 -2.218
C -3.364 -0.943 3.671
H 4.050 0.592 0.423
H -1.109 -0.795 -0.135
C 2.026 0.478 0.559
H 1.365 1.772 -1.543
C 1.422 -2.169 -0.794
H 3.254 -0.028 -0.999
C 0.807 0.116 -0.312
H -1.402 -1.403 2.923
C -0.418 0.941 -2.343
H -3.979 -0.068 3.874
H -2.233 1.556 -0.213
H -1.481 0.098 3.850
H -0.015 -1.153 1.216
H -0.495 0.881 -4.479
C -1.458 1.892 0.474
C 0.198 1.172 -3.696
H 1.473 -2.967 -2.783